## Bond lengths and angles (calculated, gas phase, atoms numbered as in the SMILES, hydrogens last)

### C=CC[C@H]([SiH3])Cl

bond	length (Å)
C1=C2	1.332
C2-C3	1.497
C3-C4	1.527
C4-Si5	1.883
C4-Cl6	1.806

angle	value (degrees)
C1-C2-C3	123.7
C2-C3-C4	113.4
C3-C4-Si5	113.7
C3-C4-Cl6	110.2
Si5-C4-Cl6	106.5

### CC(=O)Nc1ccnnc1C(=O)N[C@H]1CCC[C@H]2SCC[C@@H]21

bond	length (Å)
C1-C2	1.507
C2=O3	1.214
C2-N4	1.377
N4-C5	1.379
C5:C6	1.390
C6:C7	1.387
C7:N8	1.334
N8:N9	1.323
N9:C10	1.330
C10-C11	1.505
C11=O12	1.235
C11-N13	1.337
N13-C14	1.450
C14-C15	1.528
C15-C16	1.528
C16-C17	1.530
C17-C18	1.517
C18-S19	1.819
S19-C20	1.833
C20-C21	1.529
C21-C22	1.520
C10:C5	1.413
C22-C14	1.525
C22-C18	1.522

angle	value (degrees)
C1-C2-O3	122.6
C1-C2-N4	113.6
O3-C2-N4	123.8
C2-N4-C5	127.1
N4-C5-C6	125.0
N4-C5-C10	119.5
C6-C5-C10	115.5
C5-C6-C7	117.4
C6-C7-N8	125.0
C7-N8-N9	117.5
N8-N9-C10	121.7
N9-C10-C11	114.6
N9-C10-C5	122.9
C11-C10-C5	122.5

### CC(=O)Nc1ccnnc1C(=O)N[C@H]1CCC[C@@H]2SCC[C@H]12

bond	length (Å)
C1-C2	1.507
C2=O3	1.214
C2-N4	1.378
N4-C5	1.379
C5:C6	1.391
C6:C7	1.387
C7:N8	1.334
N8:N9	1.323
N9:C10	1.330
C10-C11	1.505
C11=O12	1.236
C11-N13	1.335
N13-C14	1.456
C14-C15	1.525
C15-C16	1.526
C16-C17	1.525
C17-C18	1.528
C18-S19	1.824
S19-C20	1.831
C20-C21	1.525
C21-C22	1.525
C10:C5	1.413
C22-C14	1.534
C22-C18	1.532

angle	value (degrees)
C1-C2-O3	123.0
C1-C2-N4	113.2
O3-C2-N4	123.7
C2-N4-C5	127.2
N4-C5-C6	125.1
N4-C5-C10	119.4
C6-C5-C10	115.5
C5-C6-C7	117.4
C6-C7-N8	125.0
C7-N8-N9	117.4
N8-N9-C10	121.7
N9-C10-C11	114.5
N9-C10-C5	123.0
C11-C10-C5	122.5

### NC(=O)[C@H]1CO[C@H](Cc2ccccc2)C1

bond	length (Å)
N1-C2	1.358
C2=O3	1.217
C2-C4	1.513
C4-C5	1.525
C5-O6	1.421
O6-C7	1.430
C7-C8	1.531
C8-C9	1.502
C9:C10	1.397
C10:C11	1.390
C11:C12	1.392
C12:C13	1.390
C13:C14	1.392
C7-C15	1.533
C15-C4	1.530
C14:C9	1.395

angle	value (degrees)
N1-C2-O3	122.4
N1-C2-C4	115.2
O3-C2-C4	122.4
C2-C4-C5	112.4
C2-C4-C15	112.4
C5-C4-C15	100.3
C4-C5-O6	105.3
C5-O6-C7	109.9
O6-C7-C8	108.5
O6-C7-C15	106.1
C8-C7-C15	114.8
C7-C8-C9	112.9
C8-C9-C10	120.5
C8-C9-C14	120.9

### CC(C)(CCc1ccccc1)C1CC1

bond	length (Å)
C1-C2	1.527
C2-C3	1.530
C2-C4	1.536
C4-C5	1.530
C5-C6	1.503
C6:C7	1.395
C7:C8	1.390
C8:C9	1.391
C9:C10	1.391
C10:C11	1.390
C2-C12	1.521
C12-C13	1.502
C13-C14	1.506
C11:C6	1.395
C14-C12	1.502

angle	value (degrees)
C1-C2-C3	108.5
C1-C2-C4	110.4
C1-C2-C12	113.0
C3-C2-C4	107.9
C3-C2-C12	107.7
C4-C2-C12	109.2
C2-C4-C5	115.9
C4-C5-C6	111.1
C5-C6-C7	120.8
C5-C6-C11	120.8
C7-C6-C11	118.4
C6-C7-C8	120.9
C7-C8-C9	120.1
C8-C9-C10	119.5

### COC[C@H]1C(=O)NC(=O)[C@H]1Br

bond	length (Å)
C1-O2	1.412
O2-C3	1.406
C3-C4	1.518
C4-C5	1.527
C5=O6	1.203
C5-N7	1.381
N7-C8	1.385
C8=O9	1.198
C8-C10	1.525
C10-Br11	1.923
C10-C4	1.532

angle	value (degrees)
C1-O2-C3	112.0
O2-C3-C4	107.0
C3-C4-C5	107.6
C3-C4-C10	114.8
C5-C4-C10	102.9
C4-C5-O6	126.8
C4-C5-N7	107.5
O6-C5-N7	125.7
C5-N7-C8	114.6
N7-C8-O9	125.9
N7-C8-C10	105.3
O9-C8-C10	128.6
C8-C10-Br11	112.4
C8-C10-C4	104.9